## Calculated conformers (gas phase, atoms numbered as in the SMILES, hydrogens last, ±0.4 kJ/mol)

### C=Cc1cc(S)ccc1NC(=O)Nc1c(C)cc(C)cc1Cl

conformer: shape, relative energy (kJ/mol)
- 1: C1-C2-C3-C4 -42°; C4-C5-S6-H27 -147°; C8-C9-N10-C11 -7°; C9-N10-C11-O12 -7°; N10-C11-N13-C14 10°, 0.00
- 2: C1-C2-C3-C4 -41°; C4-C5-S6-H27 2°; C8-C9-N10-C11 -14°; C9-N10-C11-O12 5°; N10-C11-N13-C14 -7°, 0.87
- 3: C1-C2-C3-C4 -31°; C4-C5-S6-H27 -179°; C8-C9-N10-C11 -67°; C9-N10-C11-O12 -176°; N10-C11-N13-C14 168°, 2.14
- 4: C1-C2-C3-C4 45°; C4-C5-S6-H27 -48°; C8-C9-N10-C11 8°; C9-N10-C11-O12 -2°; N10-C11-N13-C14 -175°, 4.71
- 5: C1-C2-C3-C4 -138°; C4-C5-S6-H27 -140°; C8-C9-N10-C11 1°; C9-N10-C11-O12 0°; N10-C11-N13-C14 -172°, 5.33

### C=CCCC(=O)OC(=O)CC(C)=O

- 1: C1-C2-C3-C4 -122°; C2-C3-C4-C5 70°; C3-C4-C5-O6 15°; C4-C5-O7-C8 157°; C5-O7-C8-O9 162°, 0.00
- 2: C1-C2-C3-C4 -115°; C2-C3-C4-C5 -68°; C3-C4-C5-O6 -10°; C4-C5-O7-C8 157°; C5-O7-C8-O9 165°, 0.46
- 3: C1-C2-C3-C4 -121°; C2-C3-C4-C5 -70°; C3-C4-C5-O6 -10°; C4-C5-O7-C8 -164°; C5-O7-C8-O9 -165°, 1.23
- 4: C1-C2-C3-C4 116°; C2-C3-C4-C5 178°; C3-C4-C5-O6 2°; C4-C5-O7-C8 -158°; C5-O7-C8-O9 -166°, 1.27
- 5: C1-C2-C3-C4 3°; C2-C3-C4-C5 65°; C3-C4-C5-O6 -134°; C4-C5-O7-C8 160°; C5-O7-C8-O9 164°, 3.01

### NC[C@H](CO)c1cccs1

- 1: H11-N1-C2-C3 -177°; N1-C2-C3-C4 66°; C2-C3-C4-O5 -62°; C3-C4-O5-H18 39°; C2-C3-C6-C7 107°; hydrogen bond O5-H···N1 1.95 Å, 0.00
- 2: H11-N1-C2-C3 -176°; N1-C2-C3-C4 44°; C2-C3-C4-O5 44°; C3-C4-O5-H18 -73°; C2-C3-C6-C7 -102°, 7.74
- 3: H11-N1-C2-C3 -62°; N1-C2-C3-C4 -174°; C2-C3-C4-O5 176°; C3-C4-O5-H18 55°; C2-C3-C6-C7 -119°, 7.98
- 4: H11-N1-C2-C3 -180°; N1-C2-C3-C4 -171°; C2-C3-C4-O5 -61°; C3-C4-O5-H18 -71°; C2-C3-C6-C7 -124°, 10.09
- 5: H11-N1-C2-C3 -71°; N1-C2-C3-C4 -63°; C2-C3-C4-O5 175°; C3-C4-O5-H18 56°; C2-C3-C6-C7 -134°, 10.53

### O=Cc1cc(Br)[nH]n1

- 1: O1-C2-C3-C4 0°, 0.00
- 2: O1-C2-C3-C4 -180°, 15.77